## Electron affinities of radicals (computed, gas phase, 298.15 K, machine-learned potential, ±0.5 kcal/mol)

radical	anion	electron affinity (kcal/mol)
CC[CH]C(=O)NCCC	CC[CH-]C(=O)NCCC	31.4
CCCNC(=O)[CH]C(C)C	CCCNC(=O)[CH-]C(C)C	33.5
CC[CH]C(=O)NCc1ccc(N)cc1	CC[CH-]C(=O)NCc1ccc(N)cc1	35.3
CC[CH]C(=O)NCc1ccccc1	CC[CH-]C(=O)NCc1ccccc1	36.7
CCCC(=O)NCc1ccc([NH])cc1	CCCC(=O)NCc1ccc([NH-])cc1	43.8
CCCNC(=O)[CH]C(N)=O	CCCNC(=O)[CH-]C(N)=O	57.7
[CH2]C(=O)CC(=O)NCCC	[CH2-]C(=O)CC(=O)NCCC	58.6
CCCNC(=O)[CH]C#N	CCCNC(=O)[CH-]C#N	60.5
CCCNC(=O)[CH]C(=O)OC	CCCNC(=O)[CH-]C(=O)OC	61.3
CCC[N]C(=O)CCC	CCC[N-]C(=O)CCC	62.4
CCC[N]C(=O)CC(C)C	CCC[N-]C(=O)CC(C)C	62.5
CCCNC(=O)[CH]C(C)=O	CCCNC(=O)[CH-]C(C)=O	63.6
CCCC(=O)[N]Cc1ccc(N)cc1	CCCC(=O)[N-]Cc1ccc(N)cc1	63.7
CCCC(=O)[N]Cc1ccccc1	CCCC(=O)[N-]Cc1ccccc1	66.3
CCC[N]C(=O)CC(=O)OC	CCC[N-]C(=O)CC(=O)OC	66.8
CCC[N]C(=O)CC(C)=O	CCC[N-]C(=O)CC(C)=O	71.2
CCC[N]C(=O)CC(N)=O	CCC[N-]C(=O)CC(N)=O	75.5
CCC[N]C(=O)CC#N	CCC[N-]C(=O)CC#N	75.6
CCCNC(=O)CC([NH])=O	CCCNC(=O)CC([NH-])=O	80.8